**Vibrations (calculated, isolated molecules, harmonic)**

**FC(F)[C@@H]1C[C@H]1Cc1ccccc1, C11H12F2**

Vibrational wavenumbers, cm⁻¹: 34, 54, 65, 91, 126, 197, 248, 318, 355, 404, 414, 452, 480, 509, 590, 622, 629, 715, 756, 796, 830, 864, 870, 887, 932, 957, 990, 1005, 1007, 1019, 1046, 1052, 1080, 1094, 1103, 1114, 1125, 1141, 1173, 1199, 1212, 1227, 1232, 1254, 1301, 1336, 1361, 1364, 1381, 1413, 1471, 1488, 1496, 1522, 1534, 1632, 1654, 3038, 3075, 3082, 3143, 3147, 3170, 3171, 3181, 3187, 3196, 3209, 3237
Zero-point energy: 539 kJ/mol
Entropy at 298.15 K (vibrations below 60 cm^-1 counted as 60): 450.0 J/(mol K)
Rotational constants (GHz): 1.516, 0.412, 0.391

**FC(F)[C@@H]1C[C@H]1c1ccc(C(F)(F)F)cc1, C11H9F5**

Vibrational wavenumbers, cm⁻¹: 7, 32, 51, 64, 94, 125, 167, 208, 250, 275, 330, 384, 401, 412, 445, 455, 486, 536, 585, 594, 609, 626, 646, 746, 757, 808, 850, 852, 873, 928, 945, 974, 982, 990, 1036, 1068, 1090, 1095, 1104, 1113, 1133, 1142, 1177, 1204, 1207, 1213, 1216, 1253, 1310, 1336, 1347, 1360, 1381, 1408, 1452, 1476, 1520, 1567, 1629, 1671, 3077, 3148, 3162, 3180, 3183, 3184, 3211, 3212, 3241
Zero-point energy: 476 kJ/mol
Entropy at 298.15 K (vibrations below 60 cm^-1 counted as 60): 499.6 J/(mol K)
Rotational constants (GHz): 1.542, 0.181, 0.179

**FC(F)[C@@H]1C[C@@H]1c1ccco1, C8H8F2O**

Vibrational wavenumbers, cm⁻¹: 36, 49, 98, 150, 210, 255, 357, 411, 441, 546, 591, 606, 644, 716, 744, 815, 845, 860, 878, 899, 920, 959, 1000, 1027, 1069, 1078, 1094, 1106, 1125, 1134, 1181, 1199, 1214, 1244, 1295, 1347, 1384, 1393, 1424, 1477, 1509, 1559, 1651, 3130, 3154, 3183, 3193, 3249, 3260, 3271, 3295
Zero-point energy: 384 kJ/mol
Entropy at 298.15 K (vibrations below 60 cm^-1 counted as 60): 406.9 J/(mol K)
Rotational constants (GHz): 2.065, 0.729, 0.662

**FC(F)[C@@H]1C[C@H]1c1ccco1, C8H8F2O**

Vibrational wavenumbers, cm⁻¹: 39, 64, 91, 122, 199, 268, 310, 418, 458, 525, 610, 633, 687, 709, 750, 821, 855, 878, 898, 902, 949, 951, 1017, 1025, 1047, 1087, 1097, 1109, 1112, 1138, 1174, 1189, 1226, 1238, 1262, 1344, 1392, 1411, 1419, 1457, 1513, 1554, 1652, 3101, 3163, 3173, 3191, 3258, 3259, 3270, 3293
Zero-point energy: 385 kJ/mol
Entropy at 298.15 K (vibrations below 60 cm^-1 counted as 60): 409.6 J/(mol K)
Rotational constants (GHz): 3.189, 0.522, 0.500

**FC(F)[C@@H]1C[C@@H]1c1cccs1, C8H8F2S**

Vibrational wavenumbers, cm⁻¹: 26, 70, 80, 144, 188, 244, 326, 400, 448, 484, 518, 567, 595, 631, 704, 714, 762, 850, 855, 859, 875, 921, 940, 996, 1055, 1071, 1077, 1095, 1101, 1126, 1135, 1183, 1205, 1240, 1263, 1343, 1370, 1381, 1406, 1476, 1482, 1512, 1581, 3106, 3148, 3160, 3190, 3215, 3228, 3245, 3256
Zero-point energy: 376 kJ/mol
Entropy at 298.15 K (vibrations below 60 cm^-1 counted as 60): 416.8 J/(mol K)
Rotational constants (GHz): 1.779, 0.628, 0.534

**fluorocyclopropane (FC1CC1), C3H5F**

Vibrational wavenumbers, cm⁻¹: 393, 406, 740, 819, 822, 983, 991, 1052, 1072, 1130, 1197, 1198, 1243, 1400, 1458, 1511, 3156, 3159, 3200, 3247, 3259
Zero-point energy: 194 kJ/mol
Entropy at 298.15 K (vibrations below 60 cm^-1 counted as 60): 271.9 J/(mol K)
Rotational constants (GHz): 17.191, 6.927, 6.013